Electron affinities of radicals (computed, gas phase, 298.15 K, ±0.5 kcal/mol)

radical,anion,electron affinity (kcal/mol)
CCNC(=O)NC[NH],CCNC(=O)NC[NH-],42.4
CCCNC(=O)NC[NH],CCCNC(=O)NC[NH-],42.7
CNC(=O)N[CH]C(C)=O,CNC(=O)N[CH-]C(C)=O,44.0
CCNC(=O)N[CH]C=O,CCNC(=O)N[CH-]C=O,46.0
CCCNC(=O)[N]C,CCCNC(=O)[N-]C,52.7
CCC[N]C(=O)NC,CCC[N-]C(=O)NC,53.7
CCCNC(=O)[N]CC,CCCNC(=O)[N-]CC,54.3
CCC[N]C(=O)NCC,CCC[N-]C(=O)NCC,54.8
C[N]C(=O)NCN(C)C,C[N-]C(=O)NCN(C)C,55.6
C[N]C(=O)NCCN,C[N-]C(=O)NCCN,55.9
CNC(=O)[N]CCN,CNC(=O)[N-]CCN,57.7
CC[N]C(=O)NCN,CC[N-]C(=O)NCN,57.7
CNC(=O)[N]CN(C)C,CNC(=O)[N-]CN(C)C,57.9
[CH2]C(=O)CNC(=O)NC,[CH2-]C(=O)CNC(=O)NC,58.1
CCC[N]C(=O)NCN,CCC[N-]C(=O)NCN,58.3
CCNC(=O)[N]CN,CCNC(=O)[N-]CN,58.5
CCCNC(=O)[N]CN,CCCNC(=O)[N-]CN,58.7
C[N]C(=O)NCC(C)=O,C[N-]C(=O)NCC(C)=O,59.9
C[N]C(=O)NCCO,C[N-]C(=O)NCCO,61.5
CC[N]C(=O)NCC=O,CC[N-]C(=O)NCC=O,62.0
C[N]C(=O)NCF,C[N-]C(=O)NCF,62.2
CNC(=O)[N]CCO,CNC(=O)[N-]CCO,62.6
CCCNC(=O)[N]CF,CCCNC(=O)[N-]CF,63.0
CNC(=O)[N]CF,CNC(=O)[N-]CF,63.6
CNC(=O)[N]CC(C)=O,CNC(=O)[N-]CC(C)=O,64.1
CCC[N]C(=O)NCF,CCC[N-]C(=O)NCF,64.6
CCNC(=O)[N]CC=O,CCNC(=O)[N-]CC=O,64.8
COC[N]C(=O)NCF,COC[N-]C(=O)NCF,68.0
COCNC(=O)[N]CF,COCNC(=O)[N-]CF,70.6